## Calculated geometry and vibrations of C#CC1C=CC=C1, C7H6 (gas phase, Å, at the energy minimum)

13
C#CC1C=CC=C1 C7H6
C -0.372 -2.199 -1.810
C -0.459 -1.163 -1.202
C -0.554 0.092 -0.459
C -0.758 -0.089 1.026
C 0.195 0.587 1.690
C 1.100 1.224 0.728
C 0.696 0.936 -0.521
H -0.291 -3.113 -2.343
H -1.394 0.672 -0.862
H -1.563 -0.670 1.443
H 0.292 0.656 2.763
H 1.955 1.825 0.994
H 1.153 1.242 -1.447

Vibrational wavenumbers, cm⁻¹: 117, 157, 337, 447, 521, 575, 644, 649, 696, 722, 813, 828, 897, 947, 950, 1000, 1039, 1046, 1109, 1131, 1222, 1270, 1317, 1405, 1560, 1631, 2177, 3011, 3215, 3224, 3243, 3248, 3465
Zero-point energy: 63.8 kcal/mol
Entropy at 298.15 K (vibrations below 60 cm^-1 counted as 60): 325.8 J/(mol K)
Rotational constants (GHz): 6.742, 2.082, 1.760